Computed enthalpies of homolysis (gas phase, 298.15 K, from a machine-learned potential, ±0.02 eV):

CN(C)c1cnccn1:

bond: radicals formed; enthalpy of homolysis (eV)
- C-N: [CH3] (methyl radical) + C[N]c1cnccn1; 3.206
- C-H: [CH2]N(C)c1cnccn1 + [H] (hydrogen atom); 3.936
- C-N: C[N]C + [c]1cnccn1; 4.176
- C-H: CN(C)c1[c]nccn1 + [H] (hydrogen atom); 4.499
- C-H: CN(C)c1cnc[c]n1 + [H] (hydrogen atom); 4.630
- C-H: CN(C)c1cn[c]cn1 + [H] (hydrogen atom); 4.736

COC(=O)CC(C)(C)N:

- C-C: [CH2]C(=O)OC + C[C](C)N; 3.438
- C-C: COC(=O)C[C](C)N + [CH3] (methyl radical); 3.554
- C-N: COC(=O)C[C](C)C + [NH2] (amino radical); 3.753
- C-O: [CH3] (methyl radical) + CC(C)(N)CC([O])=O; 3.819
- C-C: CO[C]=O + [CH2]C(C)(C)N; 4.100
- C-H: COC(=O)[CH]C(C)(C)N + [H] (hydrogen atom); 4.175
- C-H: [CH2]OC(=O)CC(C)(C)N + [H] (hydrogen atom); 4.312
- C-O: C[O] (methoxy radical) + CC(C)(N)C[C]=O; 4.357
- N-H: COC(=O)CC(C)(C)[NH] + [H] (hydrogen atom); 4.412
- C-H: [CH2]C(C)(N)CC(=O)OC + [H] (hydrogen atom); 4.414

N=C(O)CCl:

- C-Cl: [CH2]C(=N)O + [Cl] (chlorine atom); 3.308
- C-H: N=C(O)[CH]Cl + [H] (hydrogen atom); 3.965
- C-C: N=[C]O + [CH2]Cl; 4.001
- N-H: [N]=C(O)CCl + [H] (hydrogen atom); 4.448
- O-H: N=C([O])CCl + [H] (hydrogen atom); 4.462
- C-O: N=[C]CCl + [OH] (hydroxyl radical); 4.767

CC(=O)C1CCCC1 (acetylcyclopentane):

- C-C: C[C]=O (acetyl radical) + [CH]1CCCC1; 3.482
- C-C: [CH3] (methyl radical) + O=[C]C1CCCC1; 3.653
- C-H: CC(=O)[C]1CCCC1 + [H] (hydrogen atom); 3.752
- C-H: [CH2]C(=O)C1CCCC1 + [H] (hydrogen atom); 4.180
- C-H: CC(=O)C1[CH]CCC1 + [H] (hydrogen atom); 4.204
- C-H: CC(=O)C1C[CH]CC1 + [H] (hydrogen atom); 4.205

N=C(CC(=O)O)OCN:

- C-O: N=C([O])CC(=O)O + [CH2]N; 3.502
- C-C: [CH2]C(=N)OCN + O=[C]O; 3.710
- C-C: N=[C]OCN + [CH2]C(=O)O; 3.831
- C-H: N=C([CH]C(=O)O)OCN + [H] (hydrogen atom); 3.928
- C-N: [CH2]OC(=N)CC(=O)O + [NH2] (amino radical); 3.993
- C-H: N=C(CC(=O)O)O[CH]N + [H] (hydrogen atom); 4.247
- N-H: [N]=C(CC(=O)O)OCN + [H] (hydrogen atom); 4.337
- C-O: N=[C]CC(=O)O + NC[O]; 4.337
- N-H: [NH]COC(=N)CC(=O)O + [H] (hydrogen atom); 4.542
- C-O: N=C(C[C]=O)OCN + [OH] (hydroxyl radical); 4.765
- O-H: N=C(CC([O])=O)OCN + [H] (hydrogen atom); 4.832

CCN=O:

- C-N: [CH2]C (ethyl radical) + [N]=O; 1.750
- C-C: [CH3] (methyl radical) + [CH2]N=O; 2.654
- C-H: C[CH]N=O + [H] (hydrogen atom); 3.005
- C-H: [CH2]CN=O + [H] (hydrogen atom); 4.384

O=C(CF)OC(F)(F)F:

- C-C: O=[C]OC(F)(F)F + [CH2]F; 3.907
- C-H: O=C([CH]F)OC(F)(F)F + [H] (hydrogen atom); 4.042
- C-O: [O]C(=O)CF + F[C](F)F; 4.320
- C-O: O=[C]CF + [O]C(F)(F)F; 4.415
- C-F: [CH2]C(=O)OC(F)(F)F + [F] (fluorine atom); 4.465
- C-F: O=C(CF)O[C](F)F + [F] (fluorine atom); 5.514